Electron affinities of radicals, calculated (isolated molecules, 298.15 K, from a machine-learned potential, ±0.5 kcal/mol)

radical	anion	electron affinity (kcal/mol)
C[C](CCC(=O)O)C(N)=O	C[C-](CCC(=O)O)C(N)=O	52.2
CC(C[CH]C(=O)O)C(N)=O	CC(C[CH-]C(=O)O)C(N)=O	54.8
CC(CCC([O])=O)C(N)=O	CC(CCC(=O)[O-])C(N)=O	92.8
CC(CCC(=O)O)C([NH])=O	CC(CCC(=O)O)C([NH-])=O	90.0
[O]CCC1CCCS1	[O-]CCC1CCCS1	48.2
COC(=O)C1CCCC([N]C(C)=O)N1	COC(=O)C1CCCC([N-]C(C)=O)N1	68.2
[CH2]C(=O)NC1CCCC(C(=O)OC)N1	[CH2-]C(=O)NC1CCCC(C(=O)OC)N1	42.5
COC(=O)C1CCCC(NC(C)=O)[N]1	COC(=O)C1CCCC(NC(C)=O)[N-]1	38.2